Computed proton affinities (gas phase, 298.15 K, ±0.02 eV)

CSC1CCC(=O)CC1:

ion formed: atom; proton affinity (eV)
- CSC1CCC(=[OH+])CC1: O; 8.759
- C[SH+]C1CCC(=O)CC1: S; 8.640

CSC1CCCCC1=O:

- CSC1CCCCC1=[OH+]: O; 8.983
- C[SH+]C1CCCCC1=O: S; 8.925

N#CC1CC(C(F)(F)F)CCC1=O:

- [NH+]#CC1CC(C(F)(F)F)CCC1=O: N; 8.167
- N#CC1CC(C(F)(F)F)CCC1=[OH+]: O; 8.004

N#CC1CC(C2CC2)CCC1=O:

- [NH+]#CC1CC(C2CC2)CCC1=O: N; 8.413
- N#CC1CC(C2CC2)CCC1=[OH+]: O; 8.368

N#CC1CC(CN)CCC1=O:

- N#CC1CC(C[NH3+])CCC1=O: N; 9.367
- [NH+]#CC1CC(CN)CCC1=O: N; 8.481

N#CC1CC(CO)CCC1=O:

- [NH+]#CC1CC(CO)CCC1=O: N; 8.444
- N#CC1CC(CO)CCC1=[OH+]: O; 8.404
- N#CC1CC(C[OH2+])CCC1=O: O; 8.232